## Conformers, computed (isolated molecules, atoms numbered as in the SMILES, hydrogens last, ±0.4 kJ/mol)

### C=CCCOCOCS

| conformer | shape | ΔE (kJ/mol) |
| --- | --- | --- |
| 1 | C1-C2-C3-C4 116°; C2-C3-C4-O5 177°; C3-C4-O5-C6 180°; C4-O5-C6-O7 69°; O5-C6-O7-C8 65° | 0.0 |
| 2 | C1-C2-C3-C4 -113°; C2-C3-C4-O5 -59°; C3-C4-O5-C6 -171°; C4-O5-C6-O7 -67°; O5-C6-O7-C8 -68° | 2.2 |
| 3 | C1-C2-C3-C4 -113°; C2-C3-C4-O5 -174°; C3-C4-O5-C6 -179°; C4-O5-C6-O7 68°; O5-C6-O7-C8 68° | 3.0 |
| 4 | C1-C2-C3-C4 -116°; C2-C3-C4-O5 -175°; C3-C4-O5-C6 -87°; C4-O5-C6-O7 -72°; O5-C6-O7-C8 -64° | 3.9 |
| 5 | C1-C2-C3-C4 0°; C2-C3-C4-O5 63°; C3-C4-O5-C6 74°; C4-O5-C6-O7 -81°; O5-C6-O7-C8 -65° | 4.5 |

### C=CCCOCOC[S@](C)=O

| conformer | shape | ΔE (kJ/mol) |
| --- | --- | --- |
| 1 | C1-C2-C3-C4 -112°; C2-C3-C4-O5 70°; C3-C4-O5-C6 -155°; C4-O5-C6-O7 71°; O5-C6-O7-C8 61° | 0.0 |
| 2 | C1-C2-C3-C4 -137°; C2-C3-C4-O5 58°; C3-C4-O5-C6 97°; C4-O5-C6-O7 -71°; O5-C6-O7-C8 -65° | 0.6 |
| 3 | C1-C2-C3-C4 -122°; C2-C3-C4-O5 66°; C3-C4-O5-C6 -175°; C4-O5-C6-O7 -67°; O5-C6-O7-C8 -69° | 1.8 |
| 4 | C1-C2-C3-C4 113°; C2-C3-C4-O5 -179°; C3-C4-O5-C6 -72°; C4-O5-C6-O7 89°; O5-C6-O7-C8 69° | 6.9 |
| 5 | C1-C2-C3-C4 -121°; C2-C3-C4-O5 -62°; C3-C4-O5-C6 179°; C4-O5-C6-O7 68°; O5-C6-O7-C8 66° | 7.7 |

### C=CCCOCOCc1ccc([N+](=O)[O-])cc1

| conformer | shape | ΔE (kJ/mol) |
| --- | --- | --- |
| 1 | C1-C2-C3-C4 -117°; C2-C3-C4-O5 177°; C3-C4-O5-C6 179°; C4-O5-C6-O7 68°; O5-C6-O7-C8 61° | 0.0 |
| 2 | C1-C2-C3-C4 120°; C2-C3-C4-O5 62°; C3-C4-O5-C6 -178°; C4-O5-C6-O7 -69°; O5-C6-O7-C8 -65° | 4.3 |
| 3 | C1-C2-C3-C4 -117°; C2-C3-C4-O5 -171°; C3-C4-O5-C6 -95°; C4-O5-C6-O7 69°; O5-C6-O7-C8 66° | 6.9 |
| 4 | C1-C2-C3-C4 -117°; C2-C3-C4-O5 -171°; C3-C4-O5-C6 -91°; C4-O5-C6-O7 72°; O5-C6-O7-C8 64° | 7.9 |
| 5 | C1-C2-C3-C4 -121°; C2-C3-C4-O5 -62°; C3-C4-O5-C6 -89°; C4-O5-C6-O7 -70°; O5-C6-O7-C8 -59° | 9.3 |